# Calculated electron affinities of radicals (gas phase, 298.15 K, ±2 kJ/mol)

radical	anion	electron affinity (kJ/mol)
CC(C)(C)N1CC[C](C=O)CC1	CC(C)(C)N1CC[C-](C=O)CC1	157.9
COc1cccc(C=C[CH]C(N)=O)c1	COc1cccc(C=C[CH-]C(N)=O)c1	181.2
[CH2]C(=O)OC(=C=O)Cc1ccc([N+](=O)[O-])cc1	[CH2-]C(=O)OC(=C=O)Cc1ccc([N+](=O)[O-])cc1	250.1
COc1cccc(C=CCC([NH])=O)c1	COc1cccc(C=CCC([NH-])=O)c1	317.5
O=[N+]([O-])c1cccc(S(=O)(=O)[N]CCO)c1	O=[N+]([O-])c1cccc(S(=O)(=O)[N-]CCO)c1	363.1